Calculated effects of one substituent (isolated molecules, 298.15 K, machine-learned potential, ±3 kJ/mol)

Bond dissociation enthalpy:

substituent,molecule,product,bond dissociation enthalpy (kJ/mol)
cyano,N#CCCC(C#N)C(=O)O,N#CC[CH]C(C#N)C(=O)O + [H],428.8
2-oxopropyl,CC(=O)CC(CCC#N)C(=O)O,CC(=O)CC([CH]CC#N)C(=O)O + [H],419.3
chloro,N#CCCC(Cl)C(=O)O,N#CC[CH]C(Cl)C(=O)O + [H],418.2
H,N#CCCCC(=O)O,N#CC[CH]CC(=O)O + [H],423.3
methylsulfonyl,CS(=O)(=O)C(CCC#N)C(=O)O,CS(=O)(=O)C([CH]CC#N)C(=O)O + [H],414.2

Hydrolysis of the C(=O)-N bond with O:

substituent,molecule,product,reaction enthalpy (kJ/mol)
hydroxymethyl,O=C(NCc1ccccc1)c1cccc(CO)c1,NCc1ccccc1 + O=C(O)c1cccc(CO)c1,24.8
methyl,Cc1cccc(C(=O)NCc2ccccc2)c1,Cc1cccc(C(=O)O)c1 + NCc1ccccc1,24.5
methoxy,COc1cccc(C(=O)NCc2ccccc2)c1,COc1cccc(C(=O)O)c1 + NCc1ccccc1,25.4
ethyl,CCc1cccc(C(=O)NCc2ccccc2)c1,CCc1cccc(C(=O)O)c1 + NCc1ccccc1,24.5
hydroxy,O=C(NCc1ccccc1)c1cccc(O)c1,NCc1ccccc1 + O=C(O)c1cccc(O)c1,25.8